**Effects of one substituent, calculated (gas phase, 298.15 K, from a machine-learned potential, ±0.5 kcal/mol)**

Bond dissociation enthalpy:

| substituent | molecule | product | bond dissociation enthalpy (kcal/mol) |
| --- | --- | --- | --- |
| carbamoyl | COC(=O)c1cccc(C(N)=O)c1 | COC(=O)c1[c]ccc(C(N)=O)c1 + [H] | 114.0 |
| vinyl | C=Cc1cccc(C(=O)OC)c1 | C=Cc1cc[c]c(C(=O)OC)c1 + [H] | 114.0 |
| cyanomethyl | COC(=O)c1cccc(CC#N)c1 | COC(=O)c1[c]ccc(CC#N)c1 + [H] | 114.2 |
| methylthio | COC(=O)c1cccc(SC)c1 | COC(=O)c1[c]ccc(SC)c1 + [H] | 114.4 |
| methoxy | COC(=O)c1cccc(OC)c1 | COC(=O)c1[c]ccc(OC)c1 + [H] | 114.6 |

Imine formation with methylamine with CN:

| substituent | molecule | product | reaction enthalpy (kcal/mol) |
| --- | --- | --- | --- |
| chloro | NCc1cccc(C(=O)CCl)c1 | CN=C(CCl)c1cccc(CN)c1 + O | -0.9 |
| cyano | N#CCC(=O)c1cccc(CN)c1 | CN=C(CC#N)c1cccc(CN)c1 + O | -0.4 |
| hydroxy | NCc1cccc(C(=O)CO)c1 | CN=C(CO)c1cccc(CN)c1 + O | 0.0 |
| H | CC(=O)c1cccc(CN)c1 | CN=C(C)c1cccc(CN)c1 + O | 0.6 |
| methyl | CCC(=O)c1cccc(CN)c1 | CCC(=NC)c1cccc(CN)c1 + O | 1.3 |

Loss of water:

| substituent | molecule | product | reaction enthalpy (kcal/mol) |
| --- | --- | --- | --- |
| 4-fluorophenyl | OC([SiH3])Cc1ccc(F)cc1 | Fc1ccc(C=C[SiH3])cc1 + O | 2.7 |
| isopropyl | CC(C)CC(O)[SiH3] | CC(C)C=C[SiH3] + O | 3.0 |
| ethynyl | C#CCC(O)[SiH3] | C#CC=C[SiH3] + O | 3.8 |
| chloro | OC([SiH3])CCl | [SiH3]C=CCl + O | 5.8 |
| bromo | OC([SiH3])CBr | [SiH3]C=CBr + O | 7.1 |